Computed torsional profiles (isolated molecules, the rest relaxed at each angle, atoms numbered as in the SMILES, hydrogens last, ±0.1 kcal/mol)

C[C@@H]1COC(=O)[C@@H]1[N+](=O)[O-]:

C5-C7-N8-O9 angle (degrees): relative energy (kcal/mol)
- 0: 2.6
- 60: 5.1
- 120: 0.4
- 180: 2.5
- 240: 5.1
- 300: 0.4

N=C=NCF:

C2-N3-C4-F5 angle (degrees): relative energy (kcal/mol)
- 0: 0.0
- 60: 1.1
- 120: 1.6
- 180: 1.7
- 240: 1.6
- 300: 1.1

C=C(C)/C=C/CBr:

C4-C5-C6-Br7 angle (degrees): relative energy (kcal/mol)
- 0: 1.5
- 60: 2.5
- 120: 0.0
- 180: 3.4
- 240: 0.0
- 300: 2.5